Computed reaction energies (isolated molecules, 298.15 K, ±0.4 to 1 kcal/mol)

reaction                                                                                 type                                             heat of reaction (kcal/mol)  ΔG (kcal/mol)
NC1(CCO)CCC1 + ClCl ⇌ NC1(CCO)CC(Cl)C1 + Cl                                              chlorination of a saturated carbon               -32.2                        -31.7
NC1(CCO)CCC1 ⇌ NC1(CC=O)CCC1 + [H][H]                                                    loss of hydrogen from the alcohol                17.5                         8.6
NC1(CCO)CCC1 ⇌ C=CC1(N)CCC1 + O                                                          loss of water                                    10.9                         -0.6
NC1(CCO)CCC1 + C ⇌ CCC1(N)CCC1 + CO                                                      exchange of groups with methane                  7.7                          5.2
NC1(CNc2cccc(CCO)c2)OCCS1 + ClCl ⇌ NC1(CNc2cccc(CCO)c2Cl)OCCS1 + Cl                      chlorination of the aromatic ring                -29.0                        -28.3
NC1(CNc2cccc(CCO)c2)OCCS1 + O[N+](=O)[O-] ⇌ NC1(CNc2cc(CCO)cc([N+](=O)[O-])c2)OCCS1 + O  nitration of the aromatic ring with nitric acid  -29.8                        -27.9
NC1(CNc2cccc(CCO)c2)OCCS1 + ClCl ⇌ NC1(CNc2ccc(Cl)c(CCO)c2)OCCS1 + Cl                    chlorination of the aromatic ring                -31.5                        -30.1
NC1(CNc2cccc(CCO)c2)OCCS1 ⇌ NC1(CNc2cccc(CC=O)c2)OCCS1 + [H][H]                          loss of hydrogen from the alcohol                18.1                         9.4
NC1(CSc2cnc[nH]2)OCCC1C=O + ClCl ⇌ NC1(CSc2[nH]cnc2Cl)OCCC1C=O + Cl                      chlorination of the aromatic ring                -27.8                        -26.7
NC1(CSc2cnc[nH]2)OCCC1C=O + ClCl ⇌ NC1(CSc2cnc(Cl)[nH]2)OCCC1C=O + Cl                    chlorination of the aromatic ring                -27.3                        -26.5
NC1(CSc2cnc[nH]2)OCCC1C=O + C ⇌ C=O + CC1CCOC1(N)CSc1cnc[nH]1                            exchange of groups with methane                  10.7                         9.7
NC1(CSc2cnc[nH]2)OCCC1C=O + CO ⇌ COC(O)C1CCOC1(N)CSc1cnc[nH]1                            addition of methanol to the carbonyl group       -11.6                        1.9
NC1(Cl)CCC1 + ClCl ⇌ NC1(Cl)CCC1Cl + Cl                                                  chlorination of a saturated carbon               -31.0                        -30.4
NC1(Cl)CCC1 + O ⇌ NC1(O)CCC1 + Cl                                                        exchange of chlorine for hydroxyl                3.8                          4.3
NC1(Cl)CCC1 + ClCl ⇌ NC1(Cl)CC(Cl)C1 + Cl                                                chlorination of a saturated carbon               -30.6                        -30.1
NC1(Cl)CCC1 ⇌ NC1=CCC1 + Cl                                                              loss of hydrogen chloride                        19.1                         8.0
NC1(Cl)CCCC1 + O ⇌ NC1(O)CCCC1 + Cl                                                      exchange of chlorine for hydroxyl                4.9                          5.2
NC1(Cl)CCCC1 + ClCl ⇌ NC1(Cl)CCCC1Cl + Cl                                                chlorination of a saturated carbon               -29.7                        -29.0
NC1(Cl)CCCC1 + ClCl ⇌ NC1(Cl)CCC(Cl)C1 + Cl                                              chlorination of a saturated carbon               -30.2                        -29.7
NC1(Cl)CCCC1 ⇌ NC1=CCCC1 + Cl                                                            loss of hydrogen chloride                        15.4                         4.3
NC1(N)CCCCO1 + ClCl ⇌ NC1(N)CCC(Cl)CO1 + Cl                                              chlorination of a saturated carbon               -31.5                        -31.0
NC1(N)CCCCO1 + ClCl ⇌ NC1(N)OCCCC1Cl + Cl                                                chlorination of a saturated carbon               -30.0                        -29.4
NC1(O)CCC2CCC21 ⇌ NC1=CCC2CCC12 + O                                                      loss of water                                    10.6                         -1.0
NC1(O)CCC2CCC21 + ClCl ⇌ NC1(O)CCC2CC(Cl)C21 + Cl                                        chlorination of a saturated carbon               -31.6                        -30.4
NC1(O)CCC2CCC21 + [H][H] ⇌ NC1(O)CCCCCC1                                                 opening of the four-membered ring with hydrogen  -30.1                        -21.8
NC1(O)CCC2CCC21 + ClCl ⇌ NC1(O)C(Cl)CC2CCC21 + Cl                                        chlorination of a saturated carbon               -33.0                        -32.1
NC1(OCc2cnns2)Cc2ccccc2C(F)C1 + ClCl ⇌ NC1(OCc2cnns2)Cc2c(Cl)cccc2C(F)C1 + Cl            chlorination of the aromatic ring                -28.5                        -28.0
NC1(OCc2cnns2)Cc2ccccc2C(F)C1 + ClCl ⇌ NC1(OCc2snnc2Cl)Cc2ccccc2C(F)C1 + Cl              chlorination of the aromatic ring                -26.2                        -25.4
NC1(OCc2cnns2)Cc2ccccc2C(F)C1 + ClCl ⇌ NC1(OC(Cl)c2cnns2)Cc2ccccc2C(F)C1 + Cl            chlorination of a saturated carbon               -31.4                        -30.5
NC1(OCc2cnns2)Cc2ccccc2C(F)C1 + C ⇌ COC1(N)Cc2ccccc2C(F)C1 + Cc1cnns1                    exchange of groups with methane                  4.0                          0.5